## Geometry and vibrations, calculated (isolated molecules, Å, at the energy minimum)

### CS[C@]1(C)C[C@@](O)(F)C[C@@](C=O)(C(F)F)[C@H]1C, C11H17F3O2S

Vibrational wavenumbers, cm⁻¹: 39, 79, 90, 94, 115, 135, 167, 187, 196, 206, 228, 233, 241, 252, 263, 286, 288, 309, 325, 333, 340, 353, 372, 413, 443, 492, 529, 554, 563, 616, 642, 678, 730, 750, 753, 814, 833, 890, 906, 942, 967, 972, 978, 997, 1033, 1048, 1088, 1090, 1102, 1114, 1131, 1142, 1167, 1185, 1205, 1215, 1232, 1292, 1327, 1344, 1358, 1374, 1385, 1386, 1394, 1417, 1425, 1434, 1440, 1448, 1465, 1478, 1491, 1492, 1496, 1505, 1515, 1523, 1772, 2997, 3032, 3041, 3046, 3052, 3057, 3077, 3101, 3124, 3126, 3128, 3133, 3140, 3152, 3166, 3193, 3814
Zero-point energy: 172.2 kcal/mol
Entropy at 298.15 K (vibrations below 60 cm^-1 counted as 60): 559.3 J/(mol K)
Rotational constants (GHz): 0.532, 0.379, 0.319

34
CS[C@]1(C)C[C@@](O)(F)C[C@@](C=O)(C(F)F)[C@H]1C C11H17F3O2S
C 0.873 -1.928 0.890
H 0.063 -1.175 -0.919
O 2.210 -0.902 -2.192
H 0.137 -2.728 0.953
H -2.302 -1.609 -1.710
H 1.138 -1.635 1.901
H -1.907 3.119 -1.386
O -1.048 2.795 -1.674
C 2.070 1.005 0.861
C 0.307 -0.771 0.069
H -3.059 -3.001 -0.935
H -0.395 1.196 2.173
C 2.447 -0.410 -1.117
H 1.420 2.171 -1.446
H 3.451 -0.475 -0.674
S -2.294 -1.534 0.718
F -0.258 2.712 0.428
H -1.907 0.429 -1.234
H -1.967 0.475 2.437
F 3.023 1.839 0.350
C -1.022 -0.209 0.627
C 1.365 0.315 -0.302
C 0.730 1.356 -1.237
C -2.208 -2.325 -0.896
H 1.434 1.594 1.509
C -1.564 0.883 -0.304
H 0.504 0.857 -2.179
C -0.956 0.273 2.079
H -0.519 -0.485 2.725
C -0.556 1.940 -0.708
H 1.769 -2.331 0.420
H -2.424 1.368 0.165
H -1.295 -2.906 -1.017
F 2.738 0.097 1.626

### CS[C@]1(C)C[C@H]2[C@H](C(=O)Oc3cccc4[nH]ncc34)[C@H](C)C[C@H]2O1, C18H22N2O3S

Vibrational wavenumbers, cm⁻¹: 11, 25, 32, 58, 62, 76, 82, 128, 139, 151, 165, 174, 204, 215, 229, 236, 258, 259, 272, 292, 301, 304, 335, 374, 401, 414, 447, 482, 483, 515, 542, 568, 583, 604, 617, 638, 659, 670, 712, 731, 745, 746, 770, 779, 807, 837, 857, 860, 876, 884, 889, 903, 928, 942, 948, 953, 968, 976, 976, 984, 1016, 1026, 1064, 1068, 1070, 1083, 1103, 1114, 1131, 1138, 1157, 1170, 1180, 1185, 1193, 1224, 1226, 1231, 1251, 1262, 1297, 1302, 1306, 1315, 1329, 1332, 1340, 1346, 1351, 1375, 1386, 1393, 1412, 1412, 1422, 1426, 1454, 1475, 1482, 1485, 1492, 1497, 1500, 1505, 1509, 1510, 1550, 1634, 1678, 1805, 3029, 3032, 3040, 3044, 3050, 3059, 3078, 3087, 3104, 3104, 3114, 3117, 3118, 3124, 3139, 3143, 3150, 3193, 3210, 3228, 3266, 3695
Zero-point energy: 237.9 kcal/mol
Entropy at 298.15 K (vibrations below 60 cm^-1 counted as 60): 648.5 J/(mol K)
Rotational constants (GHz): 0.652, 0.094, 0.087

46
CS[C@]1(C)C[C@H]2[C@H](C(=O)Oc3cccc4[nH]ncc34)[C@H](C)C[C@H]2O1 C18H22N2O3S
S -1.427 4.614 1.000
C -2.195 -4.766 1.380
H -0.718 5.402 -1.774
H 1.844 -1.216 -1.910
H 0.828 4.549 -1.989
C -1.974 -3.455 0.906
O -0.753 -1.978 -0.593
C -0.676 1.592 0.096
H 0.672 5.803 -0.755
H -0.617 0.178 -1.589
N 1.219 -5.712 -1.510
C -0.522 -0.908 0.224
C 0.537 2.126 0.904
C -0.217 -4.287 -0.502
C -0.283 3.935 -0.272
H -2.566 -2.637 1.283
H -0.537 2.534 -1.861
H 0.542 -7.378 -0.556
H -1.641 -6.842 1.313
H 0.630 5.161 2.098
H 1.529 1.224 -1.458
H -2.970 -4.920 2.117
C -1.459 -5.845 0.939
H -0.077 6.602 1.322
H 2.025 -1.510 -0.179
C -0.990 -3.221 -0.025
C -0.292 5.697 1.884
N 0.423 -6.388 -0.650
C 1.350 0.490 -0.667
H 1.339 -3.705 -2.034
H 1.679 0.395 1.464
O -0.551 -0.959 1.422
O 0.877 3.387 0.313
H -0.778 5.966 2.819
H -1.522 1.396 0.750
H 3.211 -0.529 -1.032
H 2.640 1.655 0.673
C -0.988 2.729 -0.885
C 0.847 -4.449 -1.433
C 2.150 -0.765 -0.966
C 0.149 4.993 -1.261
H 0.298 2.275 1.957
H -2.056 2.889 -1.028
C -0.189 0.309 -0.596
C -0.466 -5.580 -0.013
C 1.677 1.148 0.674

### CS[C@]1(C)C[C@H]2[C@H](C(=O)Oc3cccc4[nH]ncc34)[C@H](C)C[C@@H]2O1, C18H22N2O3S

Vibrational wavenumbers, cm⁻¹: 15, 19, 30, 46, 65, 77, 90, 118, 135, 164, 176, 199, 204, 222, 241, 244, 252, 281, 295, 298, 307, 331, 354, 370, 384, 408, 427, 472, 482, 502, 533, 543, 566, 597, 601, 616, 642, 668, 682, 704, 729, 744, 748, 776, 816, 825, 838, 855, 867, 888, 895, 912, 925, 933, 950, 958, 975, 975, 980, 996, 1017, 1053, 1062, 1075, 1086, 1104, 1115, 1125, 1141, 1153, 1158, 1167, 1180, 1186, 1200, 1206, 1229, 1242, 1250, 1261, 1283, 1290, 1293, 1303, 1328, 1329, 1351, 1354, 1373, 1384, 1394, 1406, 1417, 1424, 1426, 1447, 1457, 1475, 1488, 1495, 1499, 1503, 1505, 1506, 1510, 1512, 1550, 1631, 1678, 1810, 2940, 3034, 3040, 3042, 3044, 3052, 3058, 3065, 3080, 3112, 3114, 3120, 3120, 3124, 3135, 3137, 3146, 3192, 3206, 3214, 3266, 3696
Zero-point energy: 237.8 kcal/mol
Entropy at 298.15 K (vibrations below 60 cm^-1 counted as 60): 645.3 J/(mol K)
Rotational constants (GHz): 0.444, 0.112, 0.098

46
CS[C@]1(C)C[C@H]2[C@H](C(=O)Oc3cccc4[nH]ncc34)[C@H](C)C[C@@H]2O1 C18H22N2O3S
C 1.930 -2.249 0.187
C -3.980 3.168 -0.413
H 1.354 -1.369 -2.363
H 1.784 -0.163 0.399
H 4.177 0.248 0.755
C 1.942 -0.806 -1.635
H 2.085 -1.681 2.240
H 2.056 0.212 -1.998
C -3.028 2.147 -0.577
H 3.404 1.341 -0.430
C 0.014 -1.841 1.541
C -4.935 3.160 0.613
H 2.811 -3.317 -2.468
C 1.485 -2.354 1.624
H -0.183 -1.543 3.663
H -1.435 2.042 -2.176
H -5.659 3.953 0.723
O -2.189 -0.014 0.179
H 1.543 -3.355 2.048
C -0.845 0.208 0.253
O 3.297 -2.157 -0.150
O -0.358 1.292 0.414
H -5.623 2.035 2.283
N -3.743 4.052 -1.418
C -0.343 -0.980 2.744
H -1.387 -0.665 2.721
C 4.303 0.777 -0.186
C -3.965 1.045 1.340
C -4.906 2.087 1.477
H 4.555 -3.027 -2.367
C 3.587 -2.554 -2.521
S 4.743 -0.378 -1.491
H 5.137 1.469 -0.098
C -0.101 -1.089 0.144
H 1.461 -3.059 -0.395
H -0.637 -1.730 -0.558
H 3.562 -2.098 -3.510
C -3.038 1.076 0.327
H -0.666 -2.693 1.512
H -3.971 0.208 2.022
H -4.217 4.913 -1.614
N -2.713 3.677 -2.210
C 1.351 -0.930 -0.248
C 3.332 -1.510 -1.447
C -2.273 2.536 -1.718
H 0.280 -0.086 2.782

### CS[C@]1(C)C[C@H]2[C@@H](C(=O)Oc3cccc4[nH]ncc34)[C@H](C)C[C@@H]2O1, C18H22N2O3S

Vibrational wavenumbers, cm⁻¹: 18, 25, 26, 52, 63, 77, 83, 102, 108, 165, 174, 196, 210, 218, 234, 244, 263, 267, 274, 291, 302, 334, 343, 379, 402, 412, 418, 474, 482, 501, 542, 544, 577, 596, 607, 612, 632, 669, 684, 697, 726, 744, 746, 791, 822, 837, 852, 854, 865, 878, 890, 920, 925, 931, 947, 953, 975, 977, 986, 996, 1019, 1053, 1064, 1068, 1076, 1098, 1118, 1124, 1141, 1155, 1170, 1174, 1176, 1185, 1191, 1215, 1231, 1240, 1256, 1262, 1283, 1287, 1301, 1304, 1326, 1329, 1349, 1358, 1383, 1394, 1400, 1411, 1414, 1417, 1424, 1426, 1455, 1475, 1484, 1496, 1497, 1502, 1503, 1505, 1509, 1509, 1549, 1629, 1677, 1808, 2961, 3027, 3036, 3037, 3049, 3052, 3060, 3078, 3082, 3104, 3111, 3115, 3119, 3121, 3136, 3143, 3154, 3193, 3207, 3215, 3261, 3693
Zero-point energy: 237.7 kcal/mol
Entropy at 298.15 K (vibrations below 60 cm^-1 counted as 60): 649.2 J/(mol K)
Rotational constants (GHz): 0.354, 0.142, 0.118

46
CS[C@]1(C)C[C@H]2[C@@H](C(=O)Oc3cccc4[nH]ncc34)[C@H](C)C[C@@H]2O1 C18H22N2O3S
H -0.247 -3.883 -0.186
H -1.351 -3.654 4.911
H -2.010 -3.573 -1.928
O 0.573 -2.194 1.813
H -0.013 -3.668 3.745
C -1.161 -3.306 -2.561
H 1.884 1.385 0.138
C -0.810 -0.269 1.339
C 0.485 -1.967 0.418
H -1.613 -2.035 0.475
H 0.328 0.513 3.778
O -0.946 1.238 -1.454
C 0.404 5.196 -2.003
H -2.071 3.027 -2.896
C 0.835 -0.326 3.304
H 0.613 -2.106 -2.480
C -0.602 -3.044 4.412
H -0.670 -4.230 -2.866
C -0.422 2.505 -1.673
H -1.914 -1.017 -1.657
H -1.780 0.113 1.651
C -0.193 -2.405 -1.811
H -1.344 5.375 -3.205
C -0.741 4.714 -2.600
C 1.771 2.394 -0.218
H -1.544 -2.816 -3.456
C -0.141 -1.117 2.459
H 2.852 5.262 -0.418
H 0.715 6.223 -2.125
S -1.503 -1.815 3.453
C 1.140 4.288 -1.231
H 0.034 -2.582 5.163
C -0.849 -1.293 0.224
C -0.889 -1.101 -1.294
H 1.387 -3.564 -0.793
N 2.675 3.300 0.095
C -0.163 0.152 -1.714
H 1.277 -0.953 4.075
H -0.170 0.580 1.091
C 0.759 2.945 -1.054
H 1.638 0.053 2.670
O 0.936 0.228 -2.185
N 2.288 4.440 -0.519
C -1.159 3.377 -2.435
C 0.425 -3.110 -0.565
H 1.290 -1.281 0.113

### CS[C@]1(C)CC[C@H](Cl)[C@@H](OCS)[C@H]1NO, C9H18ClNO2S2

Vibrational wavenumbers, cm⁻¹: 34, 51, 57, 73, 86, 124, 147, 167, 192, 204, 219, 238, 264, 272, 282, 292, 306, 312, 336, 343, 352, 394, 441, 444, 480, 502, 562, 664, 671, 689, 742, 793, 811, 831, 865, 924, 931, 953, 978, 986, 991, 1012, 1039, 1049, 1070, 1088, 1119, 1125, 1143, 1154, 1161, 1222, 1239, 1259, 1287, 1298, 1314, 1322, 1345, 1346, 1358, 1369, 1374, 1385, 1396, 1411, 1420, 1478, 1481, 1488, 1491, 1498, 1500, 1510, 1536, 2701, 3039, 3042, 3046, 3051, 3058, 3061, 3072, 3089, 3095, 3114, 3116, 3132, 3140, 3145, 3153, 3483, 3836
Zero-point energy: 171.1 kcal/mol
Entropy at 298.15 K (vibrations below 60 cm^-1 counted as 60): 561.4 J/(mol K)
Rotational constants (GHz): 0.453, 0.372, 0.305

33
CS[C@]1(C)CC[C@H](Cl)[C@@H](OCS)[C@H]1NO C9H18ClNO2S2
H 0.732 -2.142 -1.500
C -0.012 -2.144 -0.700
H -2.065 -1.486 -2.385
H -3.850 0.597 0.888
O 1.762 1.213 1.113
C 0.161 0.349 -0.448
H -1.841 0.272 -2.360
H 1.424 1.336 3.147
S -0.013 2.952 2.217
C 0.687 -2.348 0.640
H 0.385 3.775 1.239
O 0.714 1.506 -2.411
H 0.815 1.064 -3.257
C 1.518 1.971 2.265
H -0.408 1.279 -0.373
H 0.092 0.124 1.682
S -2.145 -0.934 0.416
C -1.348 -0.686 -2.208
C 1.611 -1.182 0.935
H -2.344 1.477 0.604
H 2.440 -1.148 0.230
H 2.368 2.635 2.382
H -0.546 -0.771 -2.941
H -3.293 0.840 -0.770
C 0.857 0.135 0.903
H 1.956 1.022 -1.017
H -0.041 -2.432 1.448
C -2.970 0.660 0.252
C -0.777 -0.820 -0.801
Cl 2.363 -1.397 2.550
H 1.267 -3.271 0.627
H -0.698 -2.971 -0.893
N 1.198 0.524 -1.472

### CS[C@]1(C)CC[C@@H](Cl)[C@H](OCS)[C@H]1NO, C9H18ClNO2S2

Vibrational wavenumbers, cm⁻¹: 50, 60, 71, 80, 98, 163, 170, 173, 180, 206, 226, 230, 244, 272, 291, 294, 304, 335, 344, 351, 383, 447, 454, 475, 492, 520, 542, 565, 692, 715, 745, 792, 800, 855, 867, 908, 933, 970, 978, 986, 993, 1016, 1028, 1057, 1077, 1096, 1119, 1141, 1150, 1168, 1172, 1212, 1219, 1244, 1282, 1295, 1314, 1323, 1350, 1352, 1358, 1368, 1378, 1385, 1404, 1420, 1430, 1478, 1484, 1490, 1497, 1498, 1504, 1513, 1552, 2684, 3027, 3037, 3040, 3045, 3046, 3059, 3072, 3084, 3093, 3109, 3122, 3135, 3137, 3139, 3144, 3464, 3700
Zero-point energy: 171.2 kcal/mol
Entropy at 298.15 K (vibrations below 60 cm^-1 counted as 60): 553.7 J/(mol K)
Rotational constants (GHz): 0.514, 0.351, 0.241

33
CS[C@]1(C)CC[C@@H](Cl)[C@H](OCS)[C@H]1NO C9H18ClNO2S2
C 0.019 -0.350 0.419
C 1.874 -2.811 0.558
S 0.572 -2.839 -0.687
Cl 0.503 3.528 -0.825
H -1.855 2.946 0.895
H 2.257 -0.532 -1.187
C -0.246 1.148 0.239
H -1.101 -1.931 0.951
H 0.194 1.283 -2.535
H 1.918 1.566 -2.423
O -0.680 -0.995 2.577
H -1.924 -1.537 -1.186
C 0.186 -1.064 -0.935
H 0.953 -0.441 0.983
O -0.289 1.758 1.519
S -2.736 1.590 2.686
H -1.203 1.287 -0.273
H -1.149 3.307 2.480
C -1.109 -1.089 -1.751
C 0.867 1.791 -0.572
H 1.499 -2.477 1.523
H -0.959 -1.672 -2.660
H -1.175 -0.258 2.961
H 1.414 -0.877 -2.687
C 1.313 -0.387 -1.718
C 1.071 1.109 -1.911
H -1.414 -0.086 -2.043
H 2.212 -3.841 0.647
H 2.717 -2.197 0.246
N -1.066 -0.946 1.197
H 1.780 1.769 0.022
C -1.436 2.510 1.799
H -3.005 0.734 1.691